Computed heats of reaction (gas phase, 298.15 K, machine-learned potential, ±0.03 eV)

reaction: type; ΔH (eV); Gibbs energy of reaction (eV)
CSc1cc(C(C)C)n[nH]1 -> CSc1cc(C2CC2)n[nH]1 + [H][H] (hydrogen): reverse of the opening of the three-membered ring with hydrogen; 1.600; 1.261
CSc1[nH]nc(C2CC2)c1Cl + Cl (hydrogen chloride) -> CSc1cc(C2CC2)n[nH]1 + ClCl (chlorine): reverse of the chlorination of the aromatic ring; 1.185; 1.161
CSc1cc(C2CC2Cl)n[nH]1 + Cl (hydrogen chloride) -> CSc1cc(C2CC2)n[nH]1 + ClCl (chlorine): reverse of the chlorination of a saturated carbon; 1.207; 1.179
CSc1[nH]nc(C2CC2)c1[N+](=O)[O-] + O (water) -> CSc1cc(C2CC2)n[nH]1 + O[N+](=O)[O-] (nitric acid): reverse of the nitration of the aromatic ring with nitric acid; 1.204; 1.114
CCCc1cc(SC)[nH]n1 -> CSc1cc(C2CC2)n[nH]1 + [H][H] (hydrogen): reverse of the opening of the three-membered ring with hydrogen; 1.549; 1.214
CS(=O)c1cc(C2CC2)n[nH]1 + O (water) -> CSc1cc(C2CC2)n[nH]1 + OO (hydrogen peroxide): reverse of the oxidation of the sulfur atom with hydrogen peroxide; 2.140; 2.063
ClCSc1cc(C2CC2)n[nH]1 + Cl (hydrogen chloride) -> CSc1cc(C2CC2)n[nH]1 + ClCl (chlorine): reverse of the chlorination of a saturated carbon; 1.186; 1.143
CC(=O)OC(O)CO + CC=O (acetaldehyde) -> CC(=O)OC(O)C(O)C=O + C (methane): reverse of the exchange of groups with methane; -0.197; -0.087
CC(=O)OC(O)=CC=O + O (water) -> CC(=O)OC(O)C(O)C=O: reverse of the loss of water; -0.074; 0.390
CC(=O)OC(O)C(O)C(=O)O + O (water) -> CC(=O)OC(O)C(O)C=O + OO (hydrogen peroxide): reverse of the oxidation of the C(=O)-H group with hydrogen peroxide; 3.754; 3.637
CC(=O)O (acetic acid) + O=CC(O)C(O)O -> CC(=O)OC(O)C(O)C=O + O (water): reverse of the hydrolysis of the C(=O)-O bond; -0.129; -0.061
CN=CC(O)C(O)OC(C)=O + O (water) -> CC(=O)OC(O)C(O)C=O + CN (methylamine): reverse of the imine formation with methylamine; 0.286; 0.224
CC(=O)OC=C(O)C=O + O (water) -> CC(=O)OC(O)C(O)C=O: reverse of the loss of water; -0.458; 0.044
CC(=O)OC(O)C(O)(Cl)C=O + Cl (hydrogen chloride) -> CC(=O)OC(O)C(O)C=O + ClCl (chlorine): reverse of the chlorination of a saturated carbon; 1.287; 1.253